Calculated isomers (isolated molecules, 298.15 K):

**C9H13NO (±0.5 kcal/mol)**

| isomer | enthalpy above the lowest of these (kcal/mol) |
| --- | --- |
| CC(C)c1ccnc(CO)c1 | 0.0 |
| COCCc1cccc(N)c1 | 9.1 |
| N#CCC1=CCC[C@H]1CCO | 19.0 |
| N#CC[C@H](C=O)CC1CCC1 | 29.0 |

**C7H7F3O2 (±0.2 kcal/mol)**

| isomer | enthalpy above the lowest of these (kcal/mol) |
| --- | --- |
| C=C[C@H]1C[C@H](C(F)(F)F)C(=O)O1 | 0.0 |
| C=C[C@H]1C[C@@H](C(F)(F)F)C(=O)O1 | 0.3 |